Calculated reaction thermochemistry (gas phase, 298.15 K, machine-learned potential, ±0.6 kcal/mol)

reaction: type, reaction enthalpy (kcal/mol), Gibbs energy of reaction (kcal/mol)
C#CC#CCC1CCC1 + [H][H] -> C#CC#CCC(C)CC: opening of the four-membered ring with hydrogen, -35.4, -27.9
C#CC#CCC1CCC1 + C -> C#C + CC#CCC1CCC1: exchange of groups with methane, 9.1, 8.3
O=C(O)CC#CCCO + CN -> CNC(=O)CC#CCCO + O: condensation of the acid with methylamine, -8.1, -7.7
O=C(O)CC#CCCO -> C=CC#CCC(=O)O + O: loss of water, 9.8, -2.1
C1Cc2n[nH]nc2C1 + ClCl -> ClC1CCc2n[nH]nc21 + Cl: chlorination of a saturated carbon, -29.1, -28.5
C1Cc2n[nH]nc2C1 + ClCl -> ClC1Cc2n[nH]nc2C1 + Cl: chlorination of a saturated carbon, -29.8, -29.2
CSCC1CC1 + ClCl -> ClCSCC1CC1 + Cl: chlorination of a saturated carbon, -28.6, -27.8
CSCC1CC1 + [H][H] -> CSCC(C)C: opening of the three-membered ring with hydrogen, -37.7, -30.0
Sc1cc(C2CC2)on1 + ClCl -> Sc1cc(C2(Cl)CC2)on1 + Cl: chlorination of a saturated carbon, -26.6, -26.2
Sc1cc(C2CC2)on1 + O[N+](=O)[O-] -> O=[N+]([O-])c1c(S)noc1C1CC1 + O: nitration of the aromatic ring with nitric acid, -27.2, -25.2
C#CCC(C)C(F)(F)F + [H][H] -> C=CCC(C)C(F)(F)F: hydrogenation of the C#C bond to C=C, -40.4, -31.7
C#CCC(C)C(F)(F)F + C -> C#CCCC(F)(F)F + CC: exchange of groups with methane, 4.4, 3.2
C=C(C)C(C)F + O -> CC(F)C(C)CO: addition of water to the C=C bond, -7.3, 4.4
C=C(C)C(C)F + Br -> CC(F)C(C)CBr: addition of hydrogen bromide to the C=C bond, -16.4, -5.2
OCN(O)c1cnoc1 + O[N+](=O)[O-] -> O=[N+]([O-])c1nocc1N(O)CO + O: nitration of the aromatic ring with nitric acid, -22.4, -20.4
OCN(O)c1cnoc1 + ClCl -> OC(Cl)N(O)c1cnoc1 + Cl: chlorination of a saturated carbon, -31.1, -30.5
NCCNC(=O)OCF + C -> CCNC(=O)OCF + CN: exchange of groups with methane, 6.0, 3.7
NCCNC(=O)OCF + O -> NCCNC(=O)O + OCF: hydrolysis of the C(=O)-O bond, 0.4, -0.8
CCC(O)=CS(C)(=O)=O + [H][H] -> CCC(O)CS(C)(=O)=O: hydrogenation of the C=C bond, -20.5, -11.8
CCC(O)=CS(C)(=O)=O + Cl -> CCC(O)C(Cl)S(C)(=O)=O: addition of hydrogen chloride to the C=C bond, -1.3, 9.5
CC(C)(C)CSCF + ClCl -> CC(C)(CCl)CSCF + Cl: chlorination of a saturated carbon, -29.6, -28.5
CC(C)(C)CSCF + C -> CC + CC(C)CSCF: exchange of groups with methane, 4.6, 3.2
Cc1ccc(C=O)nn1 + ClCl -> Cc1cc(Cl)c(C=O)nn1 + Cl: chlorination of the aromatic ring, -24.5, -24.1
Cc1ccc(C=O)nn1 + C#N -> Cc1ccc(C(O)C#N)nn1: addition of hydrogen cyanide to the carbonyl group, -11.9, -0.7